Conformers, calculated (isolated molecules, atoms numbered as in the SMILES, hydrogens last, ±0.004 eV)

C[Si](C)(C)Nc1nc2c(N(N)CO)cc(/C=N/O)nc2s1

conformer	shape	relative energy (eV)
1	C1-Si2-N5-C6 -173°; Si2-N5-C6-N7 1°; C8-C9-N10-N11 -141°; C9-N10-N11-H32 -143°; C9-N10-C12-O13 -75°; hydrogen bond O13-H···N7 1.96 Å	0.000
2	C1-Si2-N5-C6 -179°; Si2-N5-C6-N7 179°; C8-C9-N10-N11 -160°; C9-N10-N11-H32 48°; C9-N10-C12-O13 -68°; hydrogen bond O13-H···N7 2.03 Å	0.083
3	C1-Si2-N5-C6 -180°; Si2-N5-C6-N7 174°; C8-C9-N10-N11 47°; C9-N10-N11-H32 -70°; C9-N10-C12-O13 -74°; hydrogen bond N11-H···N7 2.24 Å	0.145
4	C1-Si2-N5-C6 59°; Si2-N5-C6-N7 -178°; C8-C9-N10-N11 -144°; C9-N10-N11-H32 99°; C9-N10-C12-O13 -74°; hydrogen bond O13-H···N7 2.01 Å	0.169

C[Si](C)(C)Nc1nnsc1C(F)(F)F

conformer	shape	relative energy (eV)
1	C1-Si2-N5-C6 -180°; Si2-N5-C6-N7 -1°; S9-C10-C11-F12 -27°	0.000
2	C1-Si2-N5-C6 -179°; Si2-N5-C6-N7 -1°; S9-C10-C11-F12 175°	0.012
3	C1-Si2-N5-C6 -33°; Si2-N5-C6-N7 131°; S9-C10-C11-F12 -113°	0.200
4	C1-Si2-N5-C6 16°; Si2-N5-C6-N7 -139°; S9-C10-C11-F12 -41°	0.224

C[Si](C)(C)Nc1nnsc1OCC(=O)[C@H]1C[C@]23CCNC[C@H]2[C@@H]3N1

conformer	shape	relative energy (eV)
1	C1-Si2-N5-C6 178°; Si2-N5-C6-N7 2°; S9-C10-O11-C12 -71°; C10-O11-C12-C13 -75°; O11-C12-C13-O14 -22°; hydrogen bond N5-H···O14 2.21 Å	0.000
2	C1-Si2-N5-C6 -55°; Si2-N5-C6-N7 -10°; S9-C10-O11-C12 -62°; C10-O11-C12-C13 -109°; O11-C12-C13-O14 -130°; hydrogen bond N5-H···N24 2.13 Å	0.026
3	C1-Si2-N5-C6 -65°; Si2-N5-C6-N7 9°; S9-C10-O11-C12 97°; C10-O11-C12-C13 -70°; O11-C12-C13-O14 -20°	0.045
4	C1-Si2-N5-C6 -65°; Si2-N5-C6-N7 5°; S9-C10-O11-C12 -73°; C10-O11-C12-C13 -74°; O11-C12-C13-O14 -21°; hydrogen bond N5-H···O14 2.20 Å	0.157
5	C1-Si2-N5-C6 70°; Si2-N5-C6-N7 -13°; S9-C10-O11-C12 167°; C10-O11-C12-C13 -63°; O11-C12-C13-O14 147°	0.182

C[Si](C)(C)OB(O)[C@H]1CC[C@H]2CCCC[C@@H]2C1

conformer	shape	relative energy (eV)
1	C1-Si2-O5-B6 -61°; Si2-O5-B6-O7 -5°; O5-B6-O7-H27 179°; O5-B6-C8-C9 -162°; B6 on C8 axial; C12 on C11 equatorial; C15 on C16 equatorial; C10 on C11 equatorial; C17 on C16 equatorial	0.000
2	C1-Si2-O5-B6 148°; Si2-O5-B6-O7 -26°; O5-B6-O7-H27 -2°; O5-B6-C8-C9 -154°; B6 on C8 axial; C12 on C11 equatorial; C15 on C16 equatorial; C10 on C11 equatorial; C17 on C16 equatorial	0.061
3	C1-Si2-O5-B6 96°; Si2-O5-B6-O7 21°; O5-B6-O7-H27 2°; O5-B6-C8-C9 22°; B6 on C8 axial; C12 on C11 equatorial; C15 on C16 equatorial; C10 on C11 equatorial; C17 on C16 equatorial	0.074
4	C1-Si2-O5-B6 105°; Si2-O5-B6-O7 157°; O5-B6-O7-H27 179°; O5-B6-C8-C9 -174°; B6 on C8 axial; C12 on C11 equatorial; C15 on C16 equatorial; C10 on C11 equatorial; C17 on C16 equatorial	0.111
5	C1-Si2-O5-B6 -146°; Si2-O5-B6-O7 19°; O5-B6-O7-H27 2°; O5-B6-C8-C9 25°	0.348

C[Si](C)(C)OB(O)[C@H]1CC[C@@H]2CCCC[C@H]2C1

conformer	shape	relative energy (eV)
1	C1-Si2-O5-B6 -61°; Si2-O5-B6-O7 2°; O5-B6-O7-H27 -180°; O5-B6-C8-C9 52°; B6 on C8 equatorial; C12 on C11 equatorial; C15 on C16 equatorial; C10 on C11 equatorial; C17 on C16 equatorial	0.000
2	C1-Si2-O5-B6 -61°; Si2-O5-B6-O7 -4°; O5-B6-O7-H27 -180°; O5-B6-C8-C9 174°; B6 on C8 equatorial; C12 on C11 equatorial; C15 on C16 equatorial; C10 on C11 equatorial; C17 on C16 equatorial	0.003
3	C1-Si2-O5-B6 64°; Si2-O5-B6-O7 -173°; O5-B6-O7-H27 0°; O5-B6-C8-C9 93°; B6 on C8 equatorial; C12 on C11 equatorial; C15 on C16 equatorial; C10 on C11 equatorial; C17 on C16 equatorial	0.012
4	C1-Si2-O5-B6 179°; Si2-O5-B6-O7 1°; O5-B6-O7-H27 -180°; O5-B6-C8-C9 -69°; B6 on C8 equatorial; C12 on C11 equatorial; C15 on C16 equatorial; C10 on C11 equatorial; C17 on C16 equatorial	0.021
5	C1-Si2-O5-B6 0°; Si2-O5-B6-O7 -1°; O5-B6-O7-H27 -180°; O5-B6-C8-C9 54°; B6 on C8 equatorial; C12 on C11 equatorial; C15 on C16 equatorial; C10 on C11 equatorial; C17 on C16 equatorial	0.042

C[Si](C)(C)OB(O)[C@H]1CC[C@@H]2CCCC[C@@H]2C1

conformer	shape	relative energy (eV)
1	C1-Si2-O5-B6 -180°; Si2-O5-B6-O7 -1°; O5-B6-O7-H27 -180°; O5-B6-C8-C9 177°; B6 on C8 equatorial; C12 on C11 equatorial; C15 on C16 axial; C10 on C11 axial; C17 on C16 equatorial	0.000
2	C1-Si2-O5-B6 -25°; Si2-O5-B6-O7 -178°; O5-B6-O7-H27 1°; O5-B6-C8-C9 163°; B6 on C8 equatorial; C12 on C11 equatorial; C15 on C16 axial; C10 on C11 axial; C17 on C16 equatorial	0.006
3	C1-Si2-O5-B6 62°; Si2-O5-B6-O7 -5°; O5-B6-O7-H27 179°; O5-B6-C8-C9 -159°; B6 on C8 axial; C12 on C11 axial; C15 on C16 equatorial; C10 on C11 equatorial; C17 on C16 axial	0.010
4	C1-Si2-O5-B6 -62°; Si2-O5-B6-O7 1°; O5-B6-O7-H27 -179°; O5-B6-C8-C9 2°; B6 on C8 equatorial; C12 on C11 equatorial; C15 on C16 axial; C10 on C11 axial; C17 on C16 equatorial	0.024
5	C1-Si2-O5-B6 1°; Si2-O5-B6-O7 3°; O5-B6-O7-H27 -1°; O5-B6-C8-C9 -44°; B6 on C8 equatorial; C12 on C11 equatorial; C15 on C16 axial; C10 on C11 axial; C17 on C16 equatorial	0.091